**Electron affinities of radicals, computed (gas phase, 298.15 K, from a machine-learned potential, ±0.5 kcal/mol)**

radical: anion | electron affinity (kcal/mol)
C=C(C=CP(C)C)C[O]: C=C(C=CP(C)C)C[O-] | 50.0